Relaxed molecules, calculated positions (Å). Atoms in no particular order

atom x y z
S1 0.850 -0.925 -1.714
H2 1.831 -1.265 -0.872
H3 1.049 1.259 -0.689
C4 0.254 0.522 -0.788
H5 -0.574 -1.708 0.221
B6 -0.417 0.170 0.599
H7 -0.497 0.976 -1.439
O8 -0.795 -1.093 0.930
O9 -0.633 1.186 1.477
H10 -1.068 0.881 2.276

SMILES: OB(O)CS

---

atom x y z
H1 0.100 -1.461 3.037
C2 -0.394 -2.550 -5.704
H3 1.230 2.389 1.567
C4 0.165 -0.388 3.171
H5 -0.636 2.026 5.411
C6 -1.309 -1.357 -3.498
C7 -0.815 -2.026 -4.704
H8 -1.043 -1.947 -2.624
C9 -0.783 0.049 -3.403
H10 2.389 -0.262 0.996
C11 0.738 0.394 2.174
C12 1.299 -0.250 0.930
H13 0.016 -1.159 -1.036
H14 0.223 1.614 -2.443
N15 0.951 0.508 -0.259
H16 -0.769 -0.427 5.103
H17 0.958 -1.292 0.872
C18 -0.094 0.581 -2.384
H19 -0.992 0.673 -4.263
C20 0.294 -0.107 -1.161
C21 -0.253 1.570 4.509
H22 0.363 3.432 3.635
C23 -0.325 0.194 4.337
H24 -2.401 -1.328 -3.539
H25 -0.025 -3.013 -6.584
C26 0.804 1.777 2.350
C27 0.311 2.360 3.510

SMILES: C#CC/C=C\C=N\Cc1ccccc1